# Reaction thermochemistry (calculated, isolated molecules, 298.15 K, machine-learned potential, ±4 kJ/mol)

| reaction | type | ΔH (kJ/mol) | ΔG (kJ/mol) |
| --- | --- | --- | --- |
| CC(OB(O)c1cnn[nH]1)(B(O)O)C1CNCc2[nH]nnc21 + chlorine, ClCl = CC(OB(O)c1cnn[nH]1)(B(O)O)C1c2nn[nH]c2CNC1Cl + hydrogen chloride, Cl | chlorination of a saturated carbon | -125.3 | -123.3 |
| CC(OC(=O)C1CCNC(B(O)O)C1)c1ncsn1 + water, O = CC(O)c1ncsn1 + O=C(O)C1CCNC(B(O)O)C1 | hydrolysis of the C(=O)-O bond | 12.8 | -1.0 |
| CC(OC(F)(F)F)OC12CCSC1CCN2 + methane, C = ethane, CC + FC(F)(F)OCOC12CCSC1CCN2 | exchange of groups with methane | 39.2 | 35.1 |
| CC(OC1(CO)CCCNC1)[Si](C)(C)C + chlorine, ClCl = CC(Cl)(OC1(CO)CCCNC1)[Si](C)(C)C + hydrogen chloride, Cl | chlorination of a saturated carbon | -135.3 | -129.6 |
| CC(OC1CC1)OC(F)(F)F + methane, C = ethane, CC + FC(F)(F)OCOC1CC1 | exchange of groups with methane | 37.0 | 32.5 |
| CC(OC1CCCS1)S(C)(=O)=O + methane, C = ethane, CC + CS(=O)(=O)COC1CCCS1 | exchange of groups with methane | 38.4 | 33.4 |